## Computed conformers (gas phase, atoms numbered as in the SMILES, hydrogens last, from a machine-learned potential, ±0.1 kcal/mol)

### C=C(C)/N=C/C=C\CF

conformer	shape	ΔE (kcal/mol)
1	C1-C2-N4-C5 54°; N4-C5-C6-C7 3°; C6-C7-C8-F9 177°	0.00
2	C1-C2-N4-C5 53°; N4-C5-C6-C7 8°; C6-C7-C8-F9 171°	0.01
3	C1-C2-N4-C5 54°; N4-C5-C6-C7 177°; C6-C7-C8-F9 129°	0.34

### C=C(C)/N=C/C=C\NC(C)=O

conformer	shape	ΔE (kcal/mol)
1	C1-C2-N4-C5 -51°; N4-C5-C6-C7 -1°; C6-C7-N8-C9 180°; C7-N8-C9-C10 -178°; hydrogen bond N8-H···N4 1.96 Å	0.00
2	C1-C2-N4-C5 -51°; N4-C5-C6-C7 -1°; C6-C7-N8-C9 -179°; C7-N8-C9-C10 0°; hydrogen bond N8-H···N4 1.98 Å	2.63
3	C1-C2-N4-C5 -53°; N4-C5-C6-C7 179°; C6-C7-N8-C9 -180°; C7-N8-C9-C10 -178°	6.28
4	C1-C2-N4-C5 -53°; N4-C5-C6-C7 180°; C6-C7-N8-C9 179°; C7-N8-C9-C10 1°	7.60

### C=C(C)/N=C\C=C/NC(C)=O

conformer	shape	ΔE (kcal/mol)
1	C1-C2-N4-C5 -71°; N4-C5-C6-C7 177°; C6-C7-N8-C9 179°; C7-N8-C9-C10 176°	0.00
2	C1-C2-N4-C5 71°; N4-C5-C6-C7 -179°; C6-C7-N8-C9 -180°; C7-N8-C9-C10 177°	0.00
3	C1-C2-N4-C5 -125°; N4-C5-C6-C7 35°; C6-C7-N8-C9 177°; C7-N8-C9-C10 179°	0.59
4	C1-C2-N4-C5 -70°; N4-C5-C6-C7 179°; C6-C7-N8-C9 180°; C7-N8-C9-C10 0°	1.45

### C=C(C)/N=C\C=C\NC(C)=O

conformer	shape	ΔE (kcal/mol)
1	C1-C2-N4-C5 -71°; N4-C5-C6-C7 -179°; C6-C7-N8-C9 -180°; C7-N8-C9-C10 -178°	0.00
2	C1-C2-N4-C5 72°; N4-C5-C6-C7 180°; C6-C7-N8-C9 -180°; C7-N8-C9-C10 -179°	0.00
3	C1-C2-N4-C5 -71°; N4-C5-C6-C7 -179°; C6-C7-N8-C9 -180°; C7-N8-C9-C10 0°	1.33